Bonds broken and formed (computed, gas phase, 298.15 K, bond dissociation enthalpies in kcal/mol, from a machine-learned potential, ±0.5 kcal/mol):

NCC(CS)c1cccs1 + Br (hydrogen bromide) → NCBr + SCCc1cccs1
Broken: C-C in NCC(CS)c1cccs1 67.8, Br-H in Br (hydrogen bromide) 87.2
Formed: C-Br in NCBr 68.1, C-H in SCCc1cccs1 84.8
ΔH = 155.0 - 152.9 = 2.1 kcal/mol

NCc1cc(CO)ccn1 + O (water) → OCc1ccnc(CO)c1 + N (ammonia)
Broken: C-N in NCc1cc(CO)ccn1 75.0, O-H in O (water) 118.6
Formed: C-O in OCc1ccnc(CO)c1 84.8, N-H in N (ammonia) 107.2
ΔH = 193.6 - 192.0 = 1.6 kcal/mol

CN(C)C1CC(C(C)(C)C)C(=O)O1 + S (hydrogen sulfide) → CC(C)(C)S + CN(C)C1CCC(=O)O1
Broken: C-C in CN(C)C1CC(C(C)(C)C)C(=O)O1 80.8, S-H in S (hydrogen sulfide) 90.9
Formed: C-S in CC(C)(C)S 73.0, C-H in CN(C)C1CCC(=O)O1 94.5
ΔH = 171.7 - 167.5 = 4.2 kcal/mol

CC(CCCl)OC(=O)CB(O)O + F (hydrogen fluoride) → OB(O)CF + CC(CCCl)OC=O
Broken: C-C in CC(CCCl)OC(=O)CB(O)O 93.2, F-H in F (hydrogen fluoride) 136.3
Formed: C-F in OB(O)CF 106.4, C-H in CC(CCCl)OC=O 98.5
ΔH = 229.5 - 204.9 = 24.6 kcal/mol

CSc1ccc(Cl)[nH]1 + [H][H] (hydrogen) → CS (methanethiol) + Clc1ccc[nH]1
Broken: S-C in CSc1ccc(Cl)[nH]1 92.3, H-H in [H][H] (hydrogen) 104.1
Formed: S-H in CS (methanethiol) 86.1, C-H in Clc1ccc[nH]1 120.1
ΔH = 196.4 - 206.2 = -9.8 kcal/mol